Tautomeric equilibria, calculated (gas phase, 298.15 K, ±0.3 to 0.9 kcal/mol):

tautomer A	tautomer B	ΔH (A to B) (kcal/mol)	ΔG (A to B) (kcal/mol)
C=CCC(=O)C=CC	C=CC=C(O)CC=C	8.9	9.6
C=CCC(=O)C=CC	CC=CC(=O)C=CC	-4.2	-3.9
C=CCC(=O)C=CC	C=CC=C(O)C=CC	3.7	4.1
C=CCC(=O)C=CC	C=CCC(=O)CC=C	4.3	4.7
C#CC(N)C(=O)OCBr	C#CC(N)=C(O)OCBr	13.4	13.8
C#CC(N)C(=O)OCBr	C#CC(=N)C(O)OCBr	16.6	16.8
O=C(Cn1ncnn1)c1ncncn1	OC(=Cn1ncnn1)c1ncncn1	-1.1	-0.2
O=C(O)CCN=C=S	OC(O)=CCN=C=S	24.5	24.7
CC(=O)Oc1ccc(C2CC2)nc1	C=C(O)Oc1ccc(C2CC2)nc1	24.6	24.9
NC(O)Cc1ncno1	NC(O)C=C1N=CNO1	34.6	34.4
NC(O)Cc1ncno1	NC(O)C=C1NC=NO1	23.3	23.1
O=C(NCCl)NC[N+](=O)[O-]	O=[N+]([O-])CN=C(O)NCCl	13.1	13.4
O=C(NCCl)NC[N+](=O)[O-]	[O-][N+](O)=CNC(O)=NCCl	24.4	24.0
O=C(NCCl)NC[N+](=O)[O-]	[O-][N+](O)=CN=C(O)NCCl	16.2	16.5
O=C(NCCl)NC[N+](=O)[O-]	O=C(NC=[N+]([O-])O)NCCl	13.4	12.7
N#CCCC=C=O	N#CCCC#CO	30.0	29.2
C=Cc1nccnc1NC(=O)C1CC2NCCCC2S1	C=Cc1ncc[nH]c1=NC(=O)C1CC2NCCCC2S1	7.3	7.3
C=Cc1nccnc1NC(=O)C1CC2NCCCC2S1	C=Cc1ncc[nH]c1=NC(O)=C1CC2NCCCC2S1	25.4	24.3
C=Cc1nccnc1NC(=O)C1CC2NCCCC2S1	C=Cc1nccnc1N=C(O)C1CC2NCCCC2S1	5.1	5.3
C=Cc1nccnc1NC(=O)C1CC2NCCCC2S1	C=Cc1nccnc1NC(O)=C1CC2NCCCC2S1	17.6	17.4
Oc1ccc(Cl)o1	O=C1CC=C(Cl)O1	-11.6	-11.0
CC(C#N)C=O	CC(C#N)=CO	0.8	1.2
CNC(=O)c1cccc(S)c1	CN=C(O)C1=CC=CC(=S)C1	36.7	37.1
CNC(=O)c1cccc(S)c1	CN=C(O)c1cccc(S)c1	13.6	14.0
CNC(=O)c1cccc(S)c1	CNC(=O)C1=CC=CC(=S)C1	24.4	24.2